**Computed isomers (gas phase, 298.15 K, machine-learned potential, ±0.01 eV)**

C6H5F5:

isomer: enthalpy above the lowest of these (eV)
- FC(F)/C=C/C=C\C(F)(F)F: 0.113
- FC(F)/C=C\C=C/C(F)(F)F: 0.199
- FC(F)/C=C/C=C/C(F)(F)F: 0.000
- FC(F)/C=C\C=C\C(F)(F)F: 0.091

C7H13NO3Si:

- C[Si](C)(C)/C=C/C(=O)C[N+](=O)[O-]: 0.000
- C[Si](C)(C)/C=C\C(=O)C[N+](=O)[O-]: 0.048

C16H26NP:

- C#C[C@H]1CCC[C@]2(N)CCC[C@@H]3C[C@H](P(C)C)[C@@]312: 0.395
- C#C[C@H]1CCC[C@]2(N)CCC[C@@H]3C[C@@H](P(C)C)[C@]312: 0.000
- C#C[C@H]1CCC[C@@]2(N)CCC[C@@H]3C[C@H](P(C)C)[C@]312: 0.043
- C#C[C@H]1CCC[C@]2(N)CCC[C@@H]3C[C@@H](P(C)C)[C@@]312: 0.564

C13H20:

- CC#C[C@H]1CCC=C[C@@H]1C(C)(C)C: 0.016
- CC#C[C@H]1CCC=C[C@H]1C(C)(C)C: 0.000